Calculated bonds broken and formed (isolated molecules, 298.15 K, bond dissociation enthalpies in kcal/mol, machine-learned potential, ±0.5 kcal/mol)

CS(=O)(=O)CC(=O)CN + hydrogen peroxide, OO → glycine, NCC(=O)O + CS(=O)(=O)CO
Broken: C-C in CS(=O)(=O)CC(=O)CN 86.0, O-O in hydrogen peroxide, OO 50.1
Formed: C-O in glycine, NCC(=O)O 108.8, C-O in CS(=O)(=O)CO 97.1
ΔH = 136.1 - 205.9 = -69.8 kcal/mol